Conformers, calculated (isolated molecules, atoms numbered as in the SMILES, hydrogens last, machine-learned potential, ±0.1 kcal/mol):

**CC(C)/N=C\C=C\S(C)(=O)=O**

conformer	shape	ΔE (kcal/mol)
1	C1-C2-N4-C5 91°; N4-C5-C6-C7 -178°; C6-C7-S8-C9 115°	0.00
2	C1-C2-N4-C5 -147°; N4-C5-C6-C7 -179°; C6-C7-S8-C9 -114°	0.03
3	C1-C2-N4-C5 -65°; N4-C5-C6-C7 180°; C6-C7-S8-C9 -115°	3.91
4	C1-C2-N4-C5 66°; N4-C5-C6-C7 177°; C6-C7-S8-C9 -116°	3.92

**CC(C)/N=C/C=C\[Si](C)(C)C**

conformer	shape	ΔE (kcal/mol)
1	C1-C2-N4-C5 -119°; N4-C5-C6-C7 -180°; C6-C7-Si8-C9 178°	0.00
2	C1-C2-N4-C5 -118°; N4-C5-C6-C7 -180°; C6-C7-Si8-C9 -123°	0.58
3	C1-C2-N4-C5 -116°; N4-C5-C6-C7 9°; C6-C7-Si8-C9 -69°	1.19
4	C1-C2-N4-C5 -6°; N4-C5-C6-C7 179°; C6-C7-Si8-C9 62°	1.84
5	C1-C2-N4-C5 -63°; N4-C5-C6-C7 -180°; C6-C7-Si8-C9 -61°	2.85